**Calculated reaction energies (isolated molecules, 298.15 K, ±3 kJ/mol)**

reaction	heat of reaction (kJ/mol)	ΔG (kJ/mol)
OCc1cc(Cl)on1 + chlorine, ClCl -> OC(Cl)c1cc(Cl)on1 + hydrogen chloride, Cl	-130.8	-126.9